## Deprotonation enthalpies (computed, isolated molecules, 298.15 K, machine-learned potential, ±0.5 kcal/mol)

### C#CCC(=O)COC

ion formed: atom | deprotonation enthalpy (kcal/mol)
C#C[CH-]C(=O)COC: C | 348.1
C#CCC(=O)[CH-]OC: C | 359.6
[C-]#CCC(=O)COC: C | 370.0

### N#CC1SCC1C(F)F

N#C[C-]1SCC1C(F)F: C | 357.6

### NC(CBr)CC=O

NC([CH-]C=O)CBr: C | 350.8

### CC=CC(=O)CCCO

CC=CC(=O)[CH-]CCO: C | 350.7
CC=CC(=O)CCC[O-]: O | 365.2